## Proton affinities, calculated (isolated molecules, 298.15 K, from a machine-learned potential, ±2 kJ/mol)

### COc1cc2cccc(S(C)(=O)=O)c2[nH]1

ion formed: atom; proton affinity (kJ/mol)
- COc1cc2cccc(S(C)(=O)=[OH+])c2[nH]1: O; 843
- C[OH+]c1cc2cccc(S(C)(=O)=O)c2[nH]1: O; 741

### CC(C)(C)N1CCC(O)CC1=O

- CC(C)(C)N1CCC(O)CC1=[OH+]: O; 939

### Nc1nc(F)co1

- Nc1[nH+]c(F)co1: N; 879
- [NH3+]c1nc(F)co1: N; 783

### N#CC=C=CCC1CC1

- [NH+]#CC=C=CCC1CC1: N; 819

### COc1cc(S)n[nH]1

- COc1cc(S)[nH+][nH]1: N; 917
- COc1cc([SH2+])n[nH]1: S; 797
- C[OH+]c1cc(S)n[nH]1: O; 718

### CC(C)(C)CNC(=O)C(N)CO

- CC(C)(C)CNC(=[OH+])C(N)CO: O; 940
- CC(C)(C)CNC(=O)C([NH3+])CO: N; 939

### COC(=O)COCC=O

- COC(=[OH+])COCC=O: O; 884
- COC(=O)C[OH+]CC=O: O; 820